Bond dissociation enthalpy by substituent (computed, gas phase, 298.15 K, from a machine-learned potential, ±2 kJ/mol)

| substituent | molecule | product | bond dissociation enthalpy (kJ/mol) |
| --- | --- | --- | --- |
| isopropyl | CC(C)CC(=O)NCCc1ccccc1 | CC(C)CC([NH])=O + [CH2]Cc1ccccc1 | 410 |
| trifluoromethyl | O=C(CC(F)(F)F)NCCc1ccccc1 | [NH]C(=O)CC(F)(F)F + [CH2]Cc1ccccc1 | 419 |
| mercapto | O=C(CS)NCCc1ccccc1 | [NH]C(=O)CS + [CH2]Cc1ccccc1 | 420 |
| methoxycarbonyl | COC(=O)CC(=O)NCCc1ccccc1 | COC(=O)CC([NH])=O + [CH2]Cc1ccccc1 | 420 |
| acetamido | CC(=O)NCC(=O)NCCc1ccccc1 | CC(=O)NCC([NH])=O + [CH2]Cc1ccccc1 | 422 |